## Computed bond strengths (gas phase, 298.15 K, ±0.5 kcal/mol)

### CC(=O)NC1Cc2cn[nH]c2C1

bond,radicals formed,bond dissociation enthalpy (kcal/mol)
C-H,CC(=O)NC1[CH]c2[nH]ncc2C1 + hydrogen atom ([H]),87.4
C-C,methyl radical ([CH3]) + O=[C]NC1Cc2cn[nH]c2C1,88.5
C-H,CC(=O)NC1[CH]c2cn[nH]c2C1 + hydrogen atom ([H]),89.7
C-H,CC(=O)N[C]1Cc2cn[nH]c2C1 + hydrogen atom ([H]),92.4
C-N,CC([NH])=O + [CH]1Cc2cn[nH]c2C1,94.1
C-N,acetyl radical (C[C]=O) + [NH]C1Cc2cn[nH]c2C1,96.5
C-H,[CH2]C(=O)NC1Cc2cn[nH]c2C1 + hydrogen atom ([H]),98.3
N-H,CC(=O)NC1CC2=C(C1)[N]N=C2 + hydrogen atom ([H]),104.4
N-H,CC(=O)[N]C1Cc2cn[nH]c2C1 + hydrogen atom ([H]),107.7
C-H,CC(=O)NC1Cc2[c]n[nH]c2C1 + hydrogen atom ([H]),116.8

### O=C1CC(F)CCN1O

bond,radicals formed,bond dissociation enthalpy (kcal/mol)
N-O,O=C1CC(F)CC[N]1 + hydroxyl radical ([OH]),72.0
O-H,[O]N1CCC(F)CC1=O + hydrogen atom ([H]),84.0
C-H,O=C1CC(F)C[CH]N1O + hydrogen atom ([H]),92.4
C-H,O=C1[CH]C(F)CCN1O + hydrogen atom ([H]),96.2
C-H,O=C1C[C](F)CCN1O + hydrogen atom ([H]),99.3
C-H,O=C1CC(F)[CH]CN1O + hydrogen atom ([H]),101.7
C-F,O=C1C[CH]CCN1O + fluorine atom ([F]),114.2